# Vibrations (computed, gas phase, harmonic)

## CCO[C@@]1(SC)O[C@@H](/C=N\O)C[C@@H]1[N+](=O)[O-], C8H14N2O5S

Frequencies (harmonic, cm-1): 31, 58, 65, 76, 90, 107, 122, 138, 144, 161, 184, 197, 232, 258, 272, 292, 324, 360, 381, 411, 430, 463, 487, 561, 620, 664, 706, 737, 752, 790, 820, 853, 868, 887, 896, 918, 932, 984, 990, 1016, 1028, 1058, 1064, 1098, 1108, 1122, 1134, 1176, 1194, 1216, 1271, 1298, 1306, 1317, 1328, 1339, 1354, 1358, 1386, 1401, 1407, 1430, 1473, 1479, 1494, 1499, 1509, 1535, 1616, 1709, 3047, 3048, 3053, 3092, 3099, 3104, 3130, 3134, 3150, 3152, 3167, 3177, 3194, 3845
Zero-point energy: 147.8 kcal/mol
Entropy at 298.15 K (vibrations below 60 cm^-1 counted as 60): 555.9 J/(mol K)
Rotational constants (GHz): 0.616, 0.427, 0.290

## CCO[C@@]1([N+](=O)[O-])C[C@H](SC)CN1, C7H14N2O3S

Frequencies (harmonic, cm-1): 28, 51, 62, 78, 92, 125, 152, 190, 229, 239, 269, 296, 306, 327, 366, 375, 437, 504, 550, 577, 622, 718, 745, 776, 824, 834, 841, 896, 940, 944, 972, 974, 987, 1054, 1079, 1085, 1120, 1145, 1187, 1190, 1216, 1252, 1265, 1299, 1318, 1326, 1333, 1364, 1377, 1384, 1410, 1443, 1476, 1479, 1491, 1494, 1502, 1511, 1532, 1535, 1596, 3025, 3032, 3048, 3055, 3075, 3087, 3107, 3121, 3136, 3137, 3144, 3147, 3163, 3554
Zero-point energy: 139.6 kcal/mol
Entropy at 298.15 K (vibrations below 60 cm^-1 counted as 60): 500.0 J/(mol K)
Rotational constants (GHz): 1.359, 0.443, 0.404

## CCO[C@@]1([N+](=O)[O-])CC[C@@H](OC(F)(F)F)C1, C8H12F3NO4

Frequencies (harmonic, cm-1): 24, 27, 34, 54, 80, 112, 147, 177, 184, 219, 254, 305, 333, 350, 356, 394, 428, 446, 460, 488, 562, 597, 631, 648, 691, 712, 775, 805, 824, 854, 863, 878, 933, 942, 965, 1005, 1024, 1058, 1084, 1096, 1136, 1162, 1185, 1188, 1202, 1220, 1261, 1276, 1284, 1315, 1322, 1326, 1346, 1365, 1372, 1398, 1408, 1418, 1441, 1466, 1477, 1492, 1493, 1509, 1524, 1612, 3036, 3055, 3082, 3083, 3086, 3088, 3120, 3136, 3140, 3146, 3150, 3166
Zero-point energy: 134.8 kcal/mol
Entropy at 298.15 K (vibrations below 60 cm^-1 counted as 60): 522.9 J/(mol K)
Rotational constants (GHz): 0.860, 0.320, 0.271

## CCO[C@@]1([N+](=O)[O-])CNC[C@@H](CCc2nccc3c2SCC3)C1, C16H23N3O3S

Frequencies (harmonic, cm-1): 13, 21, 32, 44, 54, 66, 88, 104, 117, 142, 146, 161, 196, 234, 241, 259, 265, 282, 296, 320, 334, 348, 369, 391, 427, 429, 470, 472, 486, 521, 525, 528, 555, 574, 610, 626, 637, 697, 761, 765, 785, 794, 827, 831, 843, 850, 861, 882, 892, 909, 924, 952, 964, 974, 995, 1007, 1009, 1024, 1027, 1060, 1073, 1117, 1126, 1137, 1140, 1149, 1154, 1160, 1187, 1194, 1196, 1200, 1218, 1232, 1253, 1264, 1289, 1301, 1306, 1310, 1314, 1324, 1344, 1348, 1354, 1367, 1378, 1384, 1398, 1407, 1410, 1420, 1442, 1443, 1473, 1475, 1480, 1485, 1488, 1491, 1493, 1494, 1500, 1507, 1509, 1532, 1599, 1610, 1623, 2999, 3012, 3022, 3022, 3032, 3035, 3043, 3044, 3052, 3067, 3068, 3069, 3104, 3108, 3110, 3116, 3129, 3133, 3142, 3142, 3175, 3198, 3544
Zero-point energy: 242.3 kcal/mol
Entropy at 298.15 K (vibrations below 60 cm^-1 counted as 60): 643.8 J/(mol K)
Rotational constants (GHz): 0.440, 0.130, 0.125

## CCO[C@@]1([N+](=O)[O-])CNC[C@H](CCc2nccc3c2SCC3)C1, C16H23N3O3S

Frequencies (harmonic, cm-1): 15, 23, 39, 46, 49, 67, 94, 111, 129, 148, 153, 180, 206, 227, 246, 253, 264, 272, 290, 306, 343, 361, 379, 392, 420, 430, 464, 472, 477, 512, 525, 540, 554, 590, 612, 624, 697, 705, 756, 768, 785, 792, 821, 832, 838, 857, 871, 882, 900, 911, 930, 941, 955, 973, 989, 1002, 1011, 1025, 1028, 1056, 1067, 1113, 1126, 1127, 1133, 1135, 1148, 1152, 1179, 1181, 1188, 1196, 1239, 1253, 1256, 1264, 1283, 1290, 1304, 1309, 1320, 1329, 1343, 1348, 1351, 1369, 1375, 1378, 1396, 1401, 1407, 1411, 1439, 1442, 1475, 1479, 1482, 1486, 1488, 1492, 1492, 1498, 1498, 1504, 1509, 1524, 1601, 1608, 1621, 3012, 3020, 3022, 3035, 3036, 3040, 3046, 3052, 3065, 3066, 3074, 3083, 3101, 3104, 3104, 3115, 3127, 3132, 3141, 3144, 3174, 3197, 3512
Zero-point energy: 242.4 kcal/mol
Entropy at 298.15 K (vibrations below 60 cm^-1 counted as 60): 640.4 J/(mol K)
Rotational constants (GHz): 0.495, 0.121, 0.111

## CCO[C@@]1([N+](=O)[O-])Cc2nscc2SC[C@@H]1NC(=O)c1ccoc1, C14H15N3O5S2

Frequencies (harmonic, cm-1): 20, 25, 31, 55, 64, 74, 79, 102, 112, 120, 154, 176, 194, 200, 216, 222, 253, 256, 275, 299, 334, 350, 358, 376, 393, 420, 438, 465, 487, 510, 526, 568, 599, 610, 618, 624, 672, 711, 742, 744, 764, 768, 792, 806, 815, 831, 838, 845, 852, 864, 867, 881, 888, 929, 950, 984, 1049, 1054, 1061, 1070, 1094, 1108, 1128, 1144, 1150, 1180, 1190, 1193, 1203, 1208, 1219, 1261, 1264, 1294, 1316, 1322, 1337, 1365, 1381, 1400, 1404, 1409, 1416, 1429, 1438, 1462, 1467, 1493, 1504, 1521, 1530, 1535, 1547, 1617, 1633, 1725, 3037, 3052, 3059, 3071, 3081, 3090, 3134, 3137, 3142, 3145, 3248, 3251, 3294, 3299, 3642
Zero-point energy: 182.9 kcal/mol
Entropy at 298.15 K (vibrations below 60 cm^-1 counted as 60): 651.6 J/(mol K)
Rotational constants (GHz): 0.438, 0.120, 0.116